Electron affinities of radicals, computed (isolated molecules, 298.15 K, ±0.5 kcal/mol)

{"radical": "C=COCC(=C)C([O])=O", "anion": "C=COCC(=C)C(=O)[O-]", "electron_affinity_kcal_per_mol": 85.6}
{"radical": "[CH2]C(=O)C(=C)COC=C", "anion": "C=COCC(=C)C([CH2-])=O", "electron_affinity_kcal_per_mol": 48.1}